Enthalpies of isomers, computed (isolated molecules, 298.15 K, ±0.5 kcal/mol):

C8H11NO2

| isomer | enthalpy above the lowest of these (kcal/mol) |
| --- | --- |
| NCC(O)(O)c1ccccc1 | 0.0 |
| C=C(C)/C=C/C(=O)CC(N)=O | 12.6 |
| C=CCCOC(=O)CCC#N | 20.1 |
| COCc1ncccc1CO | 25.2 |
| COCOCc1ccncc1 | 31.5 |
| CC(=O)C/C=C\OCCC#N | 33.8 |
| C=C[C@@H](CC#N)O/C=C\CO | 53.8 |
| C#CCCC(=O)O/N=C/CC | 78.4 |

C8H12O2S

| isomer | enthalpy above the lowest of these (kcal/mol) |
| --- | --- |
| C#CC[C@@H](CSC)OC(C)=O | 0.0 |
| C=C(CO/C=C\S)CC(C)=O | 3.3 |
| C=C(CO/C=C/C(C)=O)SC | 4.0 |
| C=C(C)C(=C)/C=C/S(C)(=O)=O | 9.8 |
| C=C(CO/C=C\[C@@H]1CO1)SC | 36.7 |